Calculated conformers (gas phase, atoms numbered as in the SMILES, hydrogens last, from a machine-learned potential, ±0.1 kcal/mol)

C1CC[C@@H]2[C@@H](C1)CCN[C@H]1CC[C@H]21

| conformer | shape | ΔE (kcal/mol) |
| --- | --- | --- |
| 1 | C13 on C4 equatorial; C7 on C5 equatorial | 0.00 |
| 2 | C13 on C4 equatorial; C7 on C5 equatorial | 4.38 |
| 3 | differs in other angles | 5.20 |

N#CC[C@@H]1C(=O)OC[C@H]1Oc1ccccc1

| conformer | shape | ΔE (kcal/mol) |
| --- | --- | --- |
| 1 | C2-C3-C4-C5 179°; C8-C9-O10-C11 -176°; C9-O10-C11-C12 -172° | 0.00 |
| 2 | C2-C3-C4-C5 69°; C8-C9-O10-C11 -75°; C9-O10-C11-C12 176° | 0.16 |
| 3 | C2-C3-C4-C5 73°; C8-C9-O10-C11 -178°; C9-O10-C11-C12 44° | 0.19 |
| 4 | C2-C3-C4-C5 -178°; C8-C9-O10-C11 -87°; C9-O10-C11-C12 -167° | 1.04 |

CC(=O)Nc1cccc(NCC(C)C)c1

| conformer | shape | ΔE (kcal/mol) |
| --- | --- | --- |
| 1 | C1-C2-N4-C5 -176°; C2-N4-C5-C6 171°; C8-C9-N10-C11 -162°; C9-N10-C11-C12 65°; N10-C11-C12-C13 -174° | 0.00 |
| 2 | C1-C2-N4-C5 177°; C2-N4-C5-C6 -175°; C8-C9-N10-C11 19°; C9-N10-C11-C12 176°; N10-C11-C12-C13 -173° | 0.60 |
| 3 | C1-C2-N4-C5 -176°; C2-N4-C5-C6 176°; C8-C9-N10-C11 -16°; C9-N10-C11-C12 90°; N10-C11-C12-C13 -173° | 0.65 |
| 4 | C1-C2-N4-C5 -178°; C2-N4-C5-C6 -178°; C8-C9-N10-C11 18°; C9-N10-C11-C12 175°; N10-C11-C12-C13 -65° | 0.83 |
| 5 | C1-C2-N4-C5 -178°; C2-N4-C5-C6 -2°; C8-C9-N10-C11 25°; C9-N10-C11-C12 63°; N10-C11-C12-C13 -177° | 1.46 |

N=C(C=O)Cc1ccc(Cl)cc1

| conformer | shape | ΔE (kcal/mol) |
| --- | --- | --- |
| 1 | N1-C2-C3-O4 -180°; N1-C2-C5-C6 0°; C2-C5-C6-C7 89° | 0.00 |
| 2 | N1-C2-C3-O4 175°; N1-C2-C5-C6 99°; C2-C5-C6-C7 -89° | 1.28 |
| 3 | N1-C2-C3-O4 1°; N1-C2-C5-C6 112°; C2-C5-C6-C7 120° | 2.64 |
| 4 | N1-C2-C3-O4 -179°; N1-C2-C5-C6 4°; C2-C5-C6-C7 91° | 3.00 |

Nc1cn(/C=C(/O)c2cc(O)c(O)s2)nn1

| conformer | shape | ΔE (kcal/mol) |
| --- | --- | --- |
| 1 | H17-N1-C2-C3 163°; C3-N4-C5-C6 74°; C5-C6-O7-H21 -157°; C5-C6-C8-C9 34°; C9-C10-O11-H23 -25° | 0.00 |
| 2 | H17-N1-C2-C3 45°; C3-N4-C5-C6 -78°; C5-C6-O7-H21 -6°; C5-C6-C8-C9 -22°; C9-C10-O11-H23 179° | 0.77 |
| 3 | H17-N1-C2-C3 166°; C3-N4-C5-C6 39°; C5-C6-O7-H21 -154°; C5-C6-C8-C9 42°; C9-C10-O11-H23 -179° | 1.52 |

Nc1cn(/C=C(\O)c2cc(O)c(O)s2)nn1

| conformer | shape | ΔE (kcal/mol) |
| --- | --- | --- |
| 1 | H17-N1-C2-C3 -44°; C3-N4-C5-C6 180°; C5-C6-O7-H21 0°; C5-C6-C8-C9 172°; C9-C10-O11-H23 -176°; hydrogen bond O7-H···N15 1.79 Å | 0.00 |
| 2 | H17-N1-C2-C3 43°; C3-N4-C5-C6 180°; C5-C6-O7-H21 0°; C5-C6-C8-C9 175°; C9-C10-O11-H23 2°; hydrogen bond O7-H···N15 1.79 Å | 0.14 |
| 3 | H17-N1-C2-C3 -169°; C3-N4-C5-C6 178°; C5-C6-O7-H21 1°; C5-C6-C8-C9 22°; C9-C10-O11-H23 -179°; hydrogen bond O7-H···N15 1.80 Å | 0.41 |
| 4 | H17-N1-C2-C3 -169°; C3-N4-C5-C6 -177°; C5-C6-O7-H21 -1°; C5-C6-C8-C9 -21°; C9-C10-O11-H23 -45°; hydrogen bond O7-H···N15 1.80 Å | 1.37 |